Proton affinities (computed, gas phase, 298.15 K, from a machine-learned potential, ±0.02 eV):

**COc1ccc2cc(C(F)(F)F)oc2c1**

| ion formed | atom | proton affinity (eV) |
| --- | --- | --- |
| C[OH+]c1ccc2cc(C(F)(F)F)oc2c1 | O | 7.939 |

**CC(C)(C)C(Br)CO**

| ion formed | atom | proton affinity (eV) |
| --- | --- | --- |
| CC(C)(C)C(Br)C[OH2+] | O | 8.233 |

**NC(=O)c1cocc1C(F)(F)F**

| ion formed | atom | proton affinity (eV) |
| --- | --- | --- |
| NC(=[OH+])c1cocc1C(F)(F)F | O | 8.928 |

**OCC=CCC(F)(F)F**

| ion formed | atom | proton affinity (eV) |
| --- | --- | --- |
| [OH2+]CC=CCC(F)(F)F | O | 8.174 |